## Bond dissociation enthalpies, computed (gas phase, 298.15 K, from a machine-learned potential, ±2 kJ/mol)

### c1c[nH]c(NC2NC3OCOCC3CS2)c1

bond	radicals formed	bond dissociation enthalpy (kJ/mol)
C-N	[c]1ccc[nH]1 + [NH]C1NC2OCOCC2CS1	448
C-N	[NH]c1ccc[nH]1 + [CH]1NC2OCOCC2CS1	234
C-H	[c]1c[nH]c(NC2NC3OCOCC3CS2)c1 + [H]	497
C-H	[c]1ccc(NC2NC3OCOCC3CS2)[nH]1 + [H]	499
N-H	C1=C[N]C(NC2NC3OCOCC3CS2)=C1 + [H]	333
N-H	c1c[nH]c([N]C2NC3OCOCC3CS2)c1 + [H]	332
C-H	c1c[nH]c(N[C]2NC3OCOCC3CS2)c1 + [H]	372
N-H	c1c[nH]c(NC2[N]C3OCOCC3CS2)c1 + [H]	421
C-H	c1c[nH]c(NC2N[C]3OCOCC3CS2)c1 + [H]	395
C-H	[CH]1OCC2CSC(Nc3ccc[nH]3)NC2O1 + [H]	402
C-H	[CH]1OCOC2NC(Nc3ccc[nH]3)SCC12 + [H]	403
C-H	c1c[nH]c(NC2NC3OCOC[C]3CS2)c1 + [H]	423
C-H	[CH]1SC(Nc2ccc[nH]2)NC2OCOCC12 + [H]	397
C-H	[c]1cc[nH]c1NC1NC2OCOCC2CS1 + [H]	499

### c1c[nH]c(NCc2ccncc2)c1

bond	radicals formed	bond dissociation enthalpy (kJ/mol)
C-N	[c]1ccc[nH]1 + [NH]Cc1ccncc1	441
C-N	[NH]c1ccc[nH]1 + [CH2]c1ccncc1	206
C-C	[CH2]Nc1ccc[nH]1 + [c]1ccncc1	397
C-H	[c]1c[nH]c(NCc2ccncc2)c1 + [H]	498
C-H	[c]1ccc(NCc2ccncc2)[nH]1 + [H]	501
N-H	C1=C[N]C(NCc2ccncc2)=C1 + [H]	326
N-H	c1c[nH]c([N]Cc2ccncc2)c1 + [H]	323
C-H	[CH](Nc1ccc[nH]1)c1ccncc1 + [H]	335
C-H	[c]1cnccc1CNc1ccc[nH]1 + [H]	475
C-H	[c]1cc(CNc2ccc[nH]2)ccn1 + [H]	449
C-H	[c]1cc[nH]c1NCc1ccncc1 + [H]	500